**Effects of one substituent, computed (isolated molecules, 298.15 K, ±0.5 kcal/mol)**

Bond dissociation enthalpy:

substituent: molecule | product | bond dissociation enthalpy (kcal/mol)
bromo: N#CC1CN(Br)CCO1 | N#CC1CN(Br)C[CH]O1 + [H] | 97.4
phenyl: N#CC1CN(c2ccccc2)CCO1 | N#CC1CN(c2ccccc2)C[CH]O1 + [H] | 98.1
dimethylamino: CN(C)N1CCOC(C#N)C1 | CN(C)N1C[CH]OC(C#N)C1 + [H] | 98.6
mercapto: N#CC1CN(S)CCO1 | N#CC1CN(S)C[CH]O1 + [H] | 98.8
carboxy: N#CC1CN(C(=O)O)CCO1 | N#CC1CN(C(=O)O)C[CH]O1 + [H] | 98.9
methoxycarbonyl: COC(=O)N1CCOC(C#N)C1 | COC(=O)N1C[CH]OC(C#N)C1 + [H] | 99.0
acetyl: CC(=O)N1CCOC(C#N)C1 | CC(=O)N1C[CH]OC(C#N)C1 + [H] | 99.0
acetoxy: CC(=O)ON1CCOC(C#N)C1 | CC(=O)ON1C[CH]OC(C#N)C1 + [H] | 99.1

aminomethyl: CC(CCN)OC(=O)CBr | [CH2]C(CCN)OC(=O)CBr + [H] | 102.9
vinyl: C=CCC(C)OC(=O)CBr | [CH2]C(CC=C)OC(=O)CBr + [H] | 103.0
isopropenyl: C=C(C)CC(C)OC(=O)CBr | [CH2]C(CC(=C)C)OC(=O)CBr + [H] | 103.0
2-oxopropyl: CC(=O)CCC(C)OC(=O)CBr | [CH2]C(CCC(C)=O)OC(=O)CBr + [H] | 103.1
H: CC(C)OC(=O)CBr | [CH2]C(C)OC(=O)CBr + [H] | 103.1
carboxy: CC(CC(=O)O)OC(=O)CBr | [CH2]C(CC(=O)O)OC(=O)CBr + [H] | 103.3
phenoxy: CC(COc1ccccc1)OC(=O)CBr | [CH2]C(COc1ccccc1)OC(=O)CBr + [H] | 103.4
2-hydroxyethyl: CC(CCCO)OC(=O)CBr | [CH2]C(CCCO)OC(=O)CBr + [H] | 103.6

Deprotonation enthalpy:

substituent: molecule | product | deprotonation enthalpy (kcal/mol)
nitro: O=[N+]([O-])COC[N+](=O)[O-] | O=[N+]([O-])[CH-]OC[N+](=O)[O-] | 343.9
formyl: O=CCOC[N+](=O)[O-] | O=C[CH-]OC[N+](=O)[O-] | 347.6
acetyl: CC(=O)COC[N+](=O)[O-] | CC(=O)[CH-]OC[N+](=O)[O-] | 351.0
methylsulfonyl: CS(=O)(=O)COC[N+](=O)[O-] | CS(=O)(=O)[CH-]OC[N+](=O)[O-] | 352.8
carboxy: O=C(O)COC[N+](=O)[O-] | O=C(O)[CH-]OC[N+](=O)[O-] | 355.1
cyano: N#CCOC[N+](=O)[O-] | N#C[CH-]OC[N+](=O)[O-] | 358.2
methoxycarbonyl: COC(=O)COC[N+](=O)[O-] | COC(=O)[CH-]OC[N+](=O)[O-] | 358.5
carbamoyl: NC(=O)COC[N+](=O)[O-] | NC(=O)[CH-]OC[N+](=O)[O-] | 362.3